Conformers, calculated (isolated molecules, atoms numbered as in the SMILES, hydrogens last, from a machine-learned potential, ±0.1 kcal/mol):

C#CCCN=C=S

{"conformer": "1", "shape": "C2-C3-C4-N5 -63°; C3-C4-N5-C6 63°", "delta_e_kcal_per_mol": 0.00}
{"conformer": "2", "shape": "C2-C3-C4-N5 -180°; C3-C4-N5-C6 -179°", "delta_e_kcal_per_mol": 0.20}

CC(=O)CCN=C=S

{"conformer": "1", "shape": "C1-C2-C4-C5 156°; C2-C4-C5-N6 -70°; C4-C5-N6-C7 18°", "delta_e_kcal_per_mol": 0.00}
{"conformer": "2", "shape": "C1-C2-C4-C5 -180°; C2-C4-C5-N6 180°; C4-C5-N6-C7 180°", "delta_e_kcal_per_mol": 0.52}
{"conformer": "3", "shape": "C1-C2-C4-C5 175°; C2-C4-C5-N6 179°; C4-C5-N6-C7 167°", "delta_e_kcal_per_mol": 0.53}
{"conformer": "4", "shape": "C1-C2-C4-C5 160°; C2-C4-C5-N6 -70°; C4-C5-N6-C7 -151°", "delta_e_kcal_per_mol": 0.91}
{"conformer": "5", "shape": "C1-C2-C4-C5 43°; C2-C4-C5-N6 57°; C4-C5-N6-C7 59°", "delta_e_kcal_per_mol": 2.13}

CC(=O)NCN=C=S

{"conformer": "1", "shape": "C1-C2-N4-C5 -176°; C2-N4-C5-N6 93°; N4-C5-N6-C7 154°", "delta_e_kcal_per_mol": 0.00}
{"conformer": "2", "shape": "C1-C2-N4-C5 -178°; C2-N4-C5-N6 -177°; N4-C5-N6-C7 179°", "delta_e_kcal_per_mol": 1.20}
{"conformer": "3", "shape": "C1-C2-N4-C5 15°; C2-N4-C5-N6 74°; N4-C5-N6-C7 176°", "delta_e_kcal_per_mol": 1.87}
{"conformer": "4", "shape": "C1-C2-N4-C5 15°; C2-N4-C5-N6 74°; N4-C5-N6-C7 139°", "delta_e_kcal_per_mol": 1.88}

CC(C)CN=C=S

{"conformer": "1", "shape": "C1-C2-C4-N5 -62°; C2-C4-N5-C6 -180°", "delta_e_kcal_per_mol": 0.00}
{"conformer": "2", "shape": "C1-C2-C4-N5 -60°; C2-C4-N5-C6 -167°", "delta_e_kcal_per_mol": 0.02}

CCCN=C=S

{"conformer": "1", "shape": "C1-C2-C3-N4 62°; C2-C3-N4-C5 -175°", "delta_e_kcal_per_mol": 0.00}
{"conformer": "2", "shape": "C1-C2-C3-N4 180°; C2-C3-N4-C5 178°", "delta_e_kcal_per_mol": 0.28}

COCN=C=S

{"conformer": "1", "shape": "C1-O2-C3-N4 70°; O2-C3-N4-C5 2°", "delta_e_kcal_per_mol": 0.00}
{"conformer": "2", "shape": "C1-O2-C3-N4 67°; O2-C3-N4-C5 173°", "delta_e_kcal_per_mol": 0.54}
{"conformer": "3", "shape": "C1-O2-C3-N4 -180°; O2-C3-N4-C5 2°", "delta_e_kcal_per_mol": 2.42}
{"conformer": "4", "shape": "C1-O2-C3-N4 -180°; O2-C3-N4-C5 -180°", "delta_e_kcal_per_mol": 3.07}